Acidities of O=[N+]([O-])c1cc(CO)on1, computed (isolated molecules, 298.15 K, ±0.5 kcal/mol)

{"ion_formed": "O=[N+]([O-])c1cc(C[O-])on1", "atom": "O", "deprotonation_enthalpy_kcal_per_mol": 351.4}